# Isomers, computed (gas phase, 298.15 K)

## C6H12BNO3S (±0.01 eV)

isomer                            ΔH relative to the lowest isomer listed (eV)
CC(=O)[C@@H]1CN[C@@](C)(B(O)O)S1  0.069
CC(=O)[C@@H]1CN[C@](C)(B(O)O)S1   0.000

## C18H34O2Si (±0.013 eV)

isomer                                                          ΔH relative to the lowest isomer listed (eV)
C[C@@H]1CC[C@H]2C[C@@](CC(=O)O)(C(C)(C)C[Si](C)(C)C)C[C@@H]21   0.220
C[C@@H]1CC[C@@H]2C[C@@](CC(=O)O)(C(C)(C)C[Si](C)(C)C)C[C@H]21   0.185
C[C@@H]1CC[C@@H]2C[C@](CC(=O)O)(C(C)(C)C[Si](C)(C)C)C[C@H]21    0.182
C[C@@H]1CC[C@@H]2C[C@@](CC(=O)O)(C(C)(C)C[Si](C)(C)C)C[C@@H]21  0.000

## C10H16O2S (±0.02 eV)

isomer                                ΔH relative to the lowest isomer listed (eV)
C=CO[C@@H](/C=C\C1CCC1)[S@](C)=O      3.580
C=C[C@@H](OC/C=C/C(=C)C)[S@](C)=O     3.208
C[S@@](=O)[C@H]1CC[C@@H](C2CCC2)C1=O  1.846
CC(C)(C)C(O)(O)Cc1cccs1               0.129
COC(=O)[C@@]12CCCS[C@@H]1CCC2         0.000

## C9H14N2OSi (±0.02 eV)

isomer                        ΔH relative to the lowest isomer listed (eV)
C#Cn1ncc(OC)c1[Si](C)(C)C     4.051
C#Cc1c[nH]c(OC[Si](C)(C)C)n1  2.856
C=C(O)C[Si](C)(C)c1ccncn1     1.422
CC(=O)c1nccc([Si](C)(C)C)n1   1.014
CC(=O)c1ccnc([Si](C)(C)C)n1   0.901
C[Si](C)(C)c1ccc(C=O)nc1N     0.599
C[Si](C)(C)c1cc(C(N)=O)ccn1   0.288
C[Si](C)(C)c1ccc(C(N)=O)cn1   0.271
C[Si](C)(C)c1cccnc1C(N)=O     0.000

## C4H9NOS (±0.014 eV)

isomer              ΔH relative to the lowest isomer listed (eV)
CO[C@@H]1C[N@@]1SC  0.587
OCC[N@@]1C[C@@H]1S  0.000

## C13H17OPS (±0.011 eV)

isomer                           ΔH relative to the lowest isomer listed (eV)
C=C[C@@H](S/C=C/Oc1ccccc1)P(C)C  0.029
C=C[C@@H](S/C=C\Oc1ccccc1)P(C)C  0.000

## C7H11NO (±0.018 eV)

isomer                    ΔH relative to the lowest isomer listed (eV)
N#C[C@@H]1CC[C@@H]1CCO    0.757
N#CC[C@@H]1CC[C@H]1CO     0.750
N#C[C@@H]1CC[C@@H](CO)C1  0.000

## C14H15N3O6S (±0.015 eV)

isomer                                                         ΔH relative to the lowest isomer listed (eV)
C#Cc1nc(S(C)(=O)=O)ccc1O[C@]1(C[N+](=O)[O-])C[C@H](C(N)=O)C1   0.040
C#Cc1nc(S(C)(=O)=O)ccc1O[C@]1(C[N+](=O)[O-])C[C@@H](C(N)=O)C1  0.000